## Heats of reaction, calculated (isolated molecules, 298.15 K, ±0.8 kcal/mol)

reaction                                                                                    reaction enthalpy (kcal/mol)
Oc1ccnc(-c2ccccc2)n1 + ClCl (chlorine) = Oc1ccnc(-c2ccc(Cl)cc2)n1 + Cl (hydrogen chloride)  -29.7